## Computed bond lengths and angles (gas phase, atoms numbered as in the SMILES, hydrogens last)

### CC(=O)C[C@@](N)(C#N)CCl

bond	length (Å)
C1-C2	1.504
C2=O3	1.210
C2-C4	1.518
C4-C5	1.531
C5-N6	1.450
C5-C7	1.487
C7#N8	1.157
C5-C9	1.528
C9-Cl10	1.778

angle	value (degrees)
C1-C2-O3	122.2
C1-C2-C4	115.7
O3-C2-C4	122.1
C2-C4-C5	114.7
C4-C5-N6	109.7
C4-C5-C7	108.6
C4-C5-C9	107.1
N6-C5-C7	113.8
N6-C5-C9	108.9
C7-C5-C9	108.5
C5-C7-N8	179.0
C5-C9-Cl10	112.1

### OB(O)/C=N\CC(F)(F)F

bond	length (Å)
O1-B2	1.361
B2-O3	1.356
B2-C4	1.583
C4=N5	1.278
N5-C6	1.450
C6-C7	1.508
C7-F8	1.334
C7-F9	1.334
C7-F10	1.342

angle	value (degrees)
O1-B2-O3	118.7
O1-B2-C4	120.6
O3-B2-C4	120.6
B2-C4-N5	130.1
C4-N5-C6	119.3
N5-C6-C7	109.0
C6-C7-F8	112.2
C6-C7-F9	112.2
C6-C7-F10	109.9
F8-C7-F9	107.6
F8-C7-F10	107.4
F9-C7-F10	107.4

### C#CCCCCOC(C)=O

bond	length (Å)
C1#C2	1.206
C2-C3	1.462
C3-C4	1.534
C4-C5	1.525
C5-C6	1.516
C6-O7	1.440
O7-C8	1.348
C8-C9	1.498
C8=O10	1.204

angle	value (degrees)
C1-C2-C3	178.1
C2-C3-C4	112.5
C3-C4-C5	115.1
C4-C5-C6	115.0
C5-C6-O7	112.2
C6-O7-C8	115.5
O7-C8-C9	110.7
O7-C8-O10	123.6
C9-C8-O10	125.7

### CN[C@@H]([P@](CF)n1nnnc1C)S(N)(=O)=O

bond	length (Å)
C1-N2	1.466
N2-C3	1.438
C3-P4	1.866
P4-C5	1.843
C5-F6	1.384
P4-N7	1.745
N7:N8	1.366
N8:N9	1.279
N9:N10	1.366
N10:C11	1.314
C11-C12	1.483
C3-S13	1.825
S13-N14	1.624
S13=O15	1.430
S13=O16	1.433
C11:N7	1.356

angle	value (degrees)
C1-N2-C3	116.9
N2-C3-P4	107.3
N2-C3-S13	113.1
P4-C3-S13	112.0
C3-P4-C5	95.3
C3-P4-N7	99.2
C5-P4-N7	98.7
P4-C5-F6	108.9
P4-N7-N8	123.9
P4-N7-C11	128.3
N8-N7-C11	107.4
N7-N8-N9	106.8
N8-N9-N10	111.2
N9-N10-C11	106.0

### CC(=O)Cc1cccc(CN[C@@H]2CCOC[C@H]3NCOC[C@@H]23)c1

bond	length (Å)
C1-C2	1.508
C2=O3	1.210
C2-C4	1.522
C4-C5	1.507
C5:C6	1.397
C6:C7	1.388
C7:C8	1.393
C8:C9	1.390
C9-C10	1.508
C10-N11	1.457
N11-C12	1.462
C12-C13	1.531
C13-C14	1.528
C14-O15	1.418
O15-C16	1.417
C16-C17	1.526
C17-N18	1.469
N18-C19	1.437
C19-O20	1.418
O20-C21	1.417
C21-C22	1.527
C9:C23	1.395
C23:C5	1.390
C22-C12	1.541
C22-C17	1.537

angle	value (degrees)
C1-C2-O3	121.9
C1-C2-C4	116.9
O3-C2-C4	121.2
C2-C4-C5	111.5
C4-C5-C6	119.9
C4-C5-C23	121.0
C6-C5-C23	119.1
C5-C6-C7	120.2
C6-C7-C8	120.1
C7-C8-C9	120.4
C8-C9-C10	121.2
C8-C9-C23	119.0
C10-C9-C23	119.8
C9-C10-N11	111.1